## Calculated reaction enthalpies from bond strengths (gas phase, 298.15 K, bond dissociation enthalpies in kJ/mol, ±2 kJ/mol)

CC(=O)OOCC1CCC1 + O -> OOCC1CCC1 + CC(=O)O: ΔH 8.3 kJ/mol
  broken: O-O in CC(=O)OOCC1CCC1 150.2, O-H in O 496.4
  formed: O-O in OOCC1CCC1 181.0, O-H in CC(=O)O 457.3